Computed geometry and vibrations (gas phase, Å, at the energy minimum)

**C[P@](C/C=C\C=O)c1ccccc1, C11H13OP**

Vibrational wavenumbers, cm⁻¹: 36, 49, 59, 86, 162, 172, 187, 201, 244, 278, 288, 330, 400, 404, 409, 463, 497, 606, 625, 632, 698, 706, 723, 751, 800, 839, 861, 899, 912, 933, 976, 990, 1005, 1009, 1016, 1024, 1048, 1101, 1104, 1125, 1176, 1202, 1206, 1214, 1258, 1307, 1322, 1355, 1389, 1450, 1467, 1469, 1475, 1487, 1520, 1619, 1636, 1664, 1734, 2970, 3036, 3056, 3112, 3123, 3129, 3152, 3161, 3184, 3185, 3193, 3202, 3211
Zero-point energy: 5.723 eV
Entropy at 298.15 K (vibrations below 60 cm^-1 counted as 60): 478.4 J/(mol K)
Rotational constants (GHz): 0.894, 0.683, 0.493

26
C[P@](C/C=C\C=O)c1ccccc1 C11H13OP
H 0.9421 -0.2375 -2.5380
O -2.0613 -1.9990 1.4408
H 2.6908 0.0275 -2.6381
H -0.8202 0.6464 -1.7200
C -2.2652 1.7391 1.1371
C 0.2548 1.0947 0.0928
H -0.2443 -1.2347 1.8185
H 1.2401 -2.4494 -1.4783
C -0.8917 0.9895 -0.6978
H 1.5936 1.4047 -2.6926
H 2.9554 -1.5247 -0.0700
H -1.2180 2.1999 2.9551
H 1.0029 1.6622 2.0261
H 1.8323 -1.1155 1.2153
C -1.1303 1.8608 1.9327
C 0.1186 1.5510 1.4097
P 1.9383 0.6341 -0.4314
C 0.9388 -2.0267 -0.5264
C -0.9016 -1.8010 1.1405
C -0.3117 -2.2906 -0.1103
C 1.7550 0.4249 -2.2451
C 1.9491 -1.1556 0.1332
H -3.0209 1.2178 -0.8016
H -0.9657 -2.9069 -0.7139
H -3.2390 1.9756 1.5411
C -2.1421 1.3136 -0.1797

**C[P@](C/C=C/c1cnccn1)C1(OC(F)(F)F)CCCC1, C14H18F3N2OP**

Vibrational wavenumbers, cm⁻¹: 16, 26, 32, 53, 71, 86, 90, 97, 132, 144, 166, 182, 200, 216, 235, 248, 286, 310, 317, 342, 366, 370, 386, 411, 452, 467, 520, 532, 542, 619, 624, 650, 656, 673, 708, 716, 728, 774, 783, 815, 846, 848, 873, 883, 892, 901, 912, 929, 931, 957, 966, 980, 989, 1004, 1034, 1037, 1057, 1072, 1079, 1093, 1124, 1154, 1171, 1195, 1200, 1202, 1215, 1225, 1245, 1254, 1266, 1279, 1300, 1318, 1323, 1331, 1332, 1349, 1358, 1360, 1369, 1430, 1459, 1472, 1478, 1489, 1494, 1499, 1511, 1519, 1574, 1617, 1702, 3020, 3040, 3048, 3058, 3064, 3067, 3088, 3106, 3114, 3121, 3127, 3139, 3148, 3159, 3165, 3171, 3173, 3194
Zero-point energy: 8.378 eV
Entropy at 298.15 K (vibrations below 60 cm^-1 counted as 60): 619.9 J/(mol K)
Rotational constants (GHz): 0.419, 0.170, 0.157

39
C[P@](C/C=C/c1cnccn1)C1(OC(F)(F)F)CCCC1 C14H18F3N2OP
C -1.5555 1.5986 -2.3723
P -0.1308 -2.3122 0.5028
H -0.7058 1.3904 3.0433
C 0.1689 0.8049 2.7671
H 1.9828 -3.3705 -0.1846
N -1.7965 3.8552 -3.1526
C 0.9304 -0.9601 1.2258
N -2.8668 1.4750 -2.1198
C 2.9003 0.1709 0.3104
C -3.6233 2.5335 -2.3902
C 1.2751 -1.3084 2.6895
C -1.0388 2.7945 -2.8843
H -0.9067 0.1651 1.0134
F 4.1180 -0.1915 -0.0731
C -1.0753 -0.6967 -1.5934
H 0.4949 1.1166 0.6054
O 2.1519 -0.9238 0.4163
H 0.5893 -0.4032 4.5575
H 1.0546 1.4108 2.9582
H 1.2453 -2.3799 2.8830
C 0.2712 -0.5171 3.5229
C 1.0892 -3.6763 0.3568
C -0.6635 0.4703 -2.1013
F 2.4405 1.0312 -0.6153
H -2.1301 -0.8203 -1.3737
H -0.5141 -2.7366 -1.7958
H 0.6096 -4.4988 -0.1732
H -3.7375 4.5618 -3.1166
C 0.1262 0.3675 1.2995
C -3.0986 3.7156 -2.9038
H 1.3718 -4.0395 1.3430
C -0.1619 -1.8330 -1.2885
H -4.6835 2.4415 -2.1923
H 0.0225 2.8873 -3.0794
H 2.2873 -0.9623 2.8957
H -0.6963 -1.0229 3.5200
H 0.8543 -1.6297 -1.6296
H 0.3873 0.6257 -2.3189
F 3.0137 0.8665 1.4479

**C[P@](C/C=N/O)C1(/C=C\c2ccnc(C(N)=O)c2)CCNCC1, C16H23N4O2P**

Vibrational wavenumbers, cm⁻¹: 13, 20, 36, 46, 66, 76, 87, 105, 111, 125, 156, 167, 176, 200, 220, 228, 238, 257, 276, 282, 284, 295, 326, 341, 378, 387, 396, 400, 413, 429, 475, 484, 496, 513, 539, 578, 601, 619, 644, 648, 697, 704, 711, 730, 743, 787, 789, 805, 807, 821, 837, 869, 890, 902, 914, 924, 935, 946, 958, 985, 989, 994, 1010, 1012, 1014, 1034, 1037, 1099, 1104, 1122, 1136, 1147, 1171, 1175, 1187, 1197, 1240, 1257, 1265, 1279, 1293, 1295, 1306, 1312, 1322, 1344, 1352, 1370, 1373, 1389, 1404, 1430, 1437, 1446, 1460, 1471, 1477, 1481, 1489, 1494, 1500, 1502, 1508, 1589, 1599, 1645, 1684, 1707, 1762, 3006, 3015, 3024, 3032, 3040, 3051, 3055, 3062, 3091, 3099, 3101, 3111, 3113, 3121, 3130, 3142, 3175, 3196, 3215, 3496, 3596, 3746, 3841
Zero-point energy: 10.369 eV
Entropy at 298.15 K (vibrations below 60 cm^-1 counted as 60): 668.2 J/(mol K)
Rotational constants (GHz): 0.336, 0.171, 0.152

46
C[P@](C/C=N/O)C1(/C=C\c2ccnc(C(N)=O)c2)CCNCC1 C16H23N4O2P
N -3.5239 -1.0104 4.3424
H -3.8475 2.0258 0.9276
N 1.7925 -3.0807 -0.5785
C -1.6976 1.9913 0.9108
C 2.8815 -0.8360 -0.4349
H -2.4101 1.5556 -2.4408
H 2.4288 2.4572 -2.0934
P 1.2458 0.2850 -2.3963
H 3.5292 1.1479 -2.5744
C 1.6527 1.1853 0.2185
N -1.7352 -0.3715 -2.3877
C 1.5309 -0.0920 -0.5553
H 1.1487 2.7693 1.4489
H -3.1100 -1.6290 -2.4243
C -0.7459 0.5341 2.5298
C 2.5341 1.5668 -2.7134
C 0.4991 -2.4192 -0.7163
C -2.9523 1.6096 1.3713
N -3.1366 0.7288 2.3540
H 2.4485 1.8587 -3.7600
H 2.7506 -2.1422 -2.1510
H 0.2788 -2.3267 -1.7805
H 2.6043 1.6873 0.0685
H -0.0853 2.1422 -1.5011
H -0.5565 -0.6195 -0.1833
H -0.2655 -3.0636 -0.2820
C -2.2333 -0.7908 4.0226
H 3.6905 -0.2357 -0.8588
H -0.0537 2.0995 -3.2463
H -4.2404 -0.5359 3.8230
H 0.0833 0.0699 3.0427
H 0.5895 -1.1809 1.0257
H 1.9548 -3.2866 0.4008
C 0.4365 -1.0454 -0.0493
C 0.8037 1.8261 1.0364
C -0.1781 1.4699 -2.3596
C -0.5556 1.4297 1.4798
O -1.2859 -1.3387 4.5592
H 3.8196 -2.7221 -0.8837
H 3.0976 -0.9403 0.6342
C -2.0385 0.2122 2.9165
H -3.7411 -1.6912 5.0443
C 2.8665 -2.2267 -1.0686
O -3.1055 -0.6693 -2.4310
C -1.5512 0.8873 -2.3979
H -1.6178 2.7147 0.1113

**C[P@](C/C=N\O)C1(/C=C\c2ccnc(C(N)=O)c2)CCNCC1, C16H23N4O2P**

Vibrational wavenumbers, cm⁻¹: 16, 23, 28, 40, 51, 62, 71, 90, 100, 145, 152, 168, 178, 205, 214, 219, 230, 244, 284, 285, 297, 334, 348, 355, 366, 379, 407, 414, 432, 454, 470, 489, 521, 537, 541, 562, 619, 642, 658, 666, 695, 708, 737, 744, 754, 782, 800, 810, 827, 828, 872, 878, 886, 897, 903, 912, 929, 941, 942, 977, 986, 990, 1005, 1013, 1040, 1044, 1071, 1080, 1098, 1126, 1134, 1144, 1167, 1178, 1198, 1206, 1214, 1224, 1235, 1263, 1298, 1306, 1317, 1322, 1335, 1336, 1354, 1364, 1372, 1379, 1386, 1429, 1440, 1458, 1462, 1470, 1471, 1476, 1486, 1492, 1503, 1509, 1513, 1588, 1598, 1647, 1680, 1704, 1764, 2941, 2955, 3037, 3045, 3048, 3061, 3079, 3083, 3101, 3121, 3126, 3132, 3132, 3138, 3146, 3174, 3181, 3194, 3196, 3534, 3597, 3747, 3846
Zero-point energy: 10.390 eV
Entropy at 298.15 K (vibrations below 60 cm^-1 counted as 60): 671.8 J/(mol K)
Rotational constants (GHz): 0.311, 0.162, 0.124

46
C[P@](C/C=N\O)C1(/C=C\c2ccnc(C(N)=O)c2)CCNCC1 C16H23N4O2P
C 0.7998 -1.6456 -3.8069
H 1.8561 -1.7881 -3.6162
N 5.1893 0.2590 2.2737
C -1.2777 1.2965 0.1659
C -0.1460 -1.5974 -2.6553
H -0.8842 2.1191 -2.5648
H -3.5415 0.1152 1.0146
H -2.1474 1.7960 -0.2514
H -0.9078 -1.2424 -6.2038
C 1.8170 1.2115 1.2119
H -0.1515 2.5039 3.6277
H -0.9645 3.0403 1.2168
C -0.5630 2.0526 1.0150
N 0.5219 -1.5018 -5.0453
H 5.0652 0.5438 3.2283
H -2.4049 -1.6226 -1.2062
N 2.9618 1.2776 3.3307
H -1.1685 -1.7448 -2.9927
H -1.5235 -0.3440 2.4251
H 0.1246 -2.3827 -1.9480
C -1.1140 -0.1187 -0.3359
O -0.8570 -1.2946 -5.2473
H 1.8781 0.9613 0.1616
O 4.1902 0.0447 0.2450
H -4.3376 -1.2637 0.2432
H -0.3867 -2.0693 0.1977
H -3.0088 0.0257 -1.3977
P 0.0796 0.0322 -1.7862
H 0.4767 -0.7770 1.0138
C -1.4248 -1.2958 1.8823
C -3.3675 -0.8584 0.5308
C -0.8522 1.1016 -2.9514
C 0.7081 2.0674 3.1374
H -0.3081 1.1127 -3.8951
C 4.1576 0.3844 1.4141
H -3.3082 -1.9963 2.2169
N -2.7122 -1.8066 1.4229
H -0.9848 -2.0236 2.5635
H 6.0419 -0.1558 1.9503
C -0.5078 -1.0991 0.6846
C -2.5062 -0.6571 -0.7100
C 1.8618 1.8108 3.8647
C 0.6617 1.7488 1.7780
H -1.8631 0.7466 -3.1479
C 2.9217 0.9914 2.0251
H 1.9065 2.0424 4.9208

**C[P@](C/C=N/O)[C@H]1C[C@H](O)C[C@H]1O[C@@H]1CNCS1, C11H21N2O3PS**

Vibrational wavenumbers, cm⁻¹: 15, 25, 32, 46, 58, 74, 90, 103, 119, 158, 164, 180, 199, 207, 248, 263, 285, 296, 308, 332, 372, 381, 400, 416, 421, 454, 511, 513, 565, 603, 642, 685, 688, 718, 743, 781, 804, 822, 852, 861, 872, 895, 904, 916, 934, 947, 959, 961, 972, 982, 987, 1028, 1050, 1074, 1078, 1082, 1102, 1114, 1146, 1174, 1191, 1214, 1218, 1222, 1230, 1253, 1260, 1281, 1285, 1288, 1299, 1324, 1330, 1331, 1339, 1348, 1357, 1373, 1402, 1419, 1428, 1460, 1470, 1472, 1482, 1483, 1484, 1493, 1508, 1692, 3016, 3027, 3038, 3049, 3052, 3057, 3064, 3077, 3079, 3081, 3104, 3109, 3112, 3119, 3125, 3136, 3137, 3152, 3511, 3835, 3848
Zero-point energy: 8.882 eV
Entropy at 298.15 K (vibrations below 60 cm^-1 counted as 60): 615.1 J/(mol K)
Rotational constants (GHz): 0.608, 0.198, 0.170

39
C[P@](C/C=N/O)[C@H]1C[C@H](O)C[C@H]1O[C@@H]1CNCS1 C11H21N2O3PS
H 1.3364 1.1094 -2.4924
H -2.5965 1.0235 -3.0161
C -0.8396 1.3009 -2.2183
H -1.2906 -0.8877 -0.7919
H 3.4111 1.2846 2.5286
C 3.0858 1.5057 1.5120
N 4.2542 1.5948 0.6500
H 0.5206 -2.2248 1.6145
H 1.5349 -0.0133 1.7684
C 0.4747 0.5064 -2.2165
H 2.5290 2.4397 1.5042
O -1.7316 0.6163 -3.0982
C -0.7813 -0.0775 -0.2571
H -2.4251 1.3126 -0.7173
H 5.4088 0.0556 1.4438
H -0.7002 2.3266 -2.5652
H 3.9391 1.8812 -0.2698
C 2.2087 0.3649 0.9995
H -0.8899 -2.5184 2.6242
C -3.4957 -1.3628 0.6410
H 1.1377 -1.0261 -0.7996
H -3.4000 -2.4399 0.7544
P -1.0063 -0.3377 1.5525
H -0.9089 2.0754 -0.1982
H -5.0520 -1.4555 -1.8784
N -4.1257 -0.8873 -0.3603
C -2.8644 -0.4442 1.6223
S 3.3927 -0.9483 0.5630
C -0.5638 -2.1216 1.6628
C 0.6584 -0.0451 -0.7992
C -1.3382 1.2512 -0.7715
C 4.8055 0.2695 0.5648
H 0.3771 -0.3070 -2.9333
H -3.1055 -0.7573 2.6402
H 5.4004 0.1407 -0.3337
H -3.2531 0.5648 1.4882
O -4.6008 -1.9282 -1.1762
O 1.4944 0.8773 -0.1025
H -1.0005 -2.7184 0.8616

**C[P@](C/C=N\O)Cc1ncc(Cl)nn1, C7H10ClN4OP**

Vibrational wavenumbers, cm⁻¹: 28, 44, 47, 73, 110, 128, 167, 196, 216, 229, 269, 310, 336, 346, 398, 407, 413, 437, 516, 536, 638, 646, 673, 696, 732, 737, 806, 826, 850, 877, 910, 920, 923, 950, 964, 1039, 1060, 1067, 1122, 1192, 1203, 1218, 1237, 1305, 1326, 1330, 1335, 1382, 1419, 1450, 1466, 1469, 1474, 1542, 1585, 1699, 3034, 3065, 3066, 3122, 3126, 3131, 3137, 3187, 3192, 3846
Zero-point energy: 4.785 eV
Entropy at 298.15 K (vibrations below 60 cm^-1 counted as 60): 508.1 J/(mol K)
Rotational constants (GHz): 1.279, 0.244, 0.218

24
C[P@](C/C=N\O)Cc1ncc(Cl)nn1 C7H10ClN4OP
H 0.4116 -0.1276 1.5538
C 1.6239 1.3703 -0.3714
H 1.5240 0.2938 -2.2103
C 0.9315 0.4470 -1.3097
P 0.5657 -1.2480 -0.6397
C -3.7881 -0.4393 0.4837
H 2.6431 -0.9771 0.6594
H 2.8785 -1.9292 -0.8149
N -2.6317 -1.0243 0.7028
H 4.4949 1.1112 -1.0868
N 2.8818 1.5796 -0.2872
C -3.8517 0.9532 0.3481
C 2.2034 -1.7403 0.0173
H -0.0280 0.8767 -1.5991
H -4.6773 -1.0513 0.4123
H 2.0820 -2.6654 0.5805
N -2.7874 1.7187 0.4323
C -0.2262 -0.8071 0.9900
N -1.6103 1.1271 0.6576
O 3.5929 0.8227 -1.2396
H 1.0356 1.9326 0.3425
H -0.3389 -1.7426 1.5361
C -1.5682 -0.1985 0.7850
Cl -5.3611 1.7178 0.0573